Bond strengths, computed (gas phase, 298.15 K, some bonds left out, ±0.02 eV)

COC(=O)c1oc(C=O)cc1S(C)(=O)=O

bond: radicals formed | bond dissociation enthalpy (eV)
C-O: methyl radical, [CH3] + CS(=O)(=O)c1cc(C=O)oc1C([O])=O | 3.964
C-O: methoxy radical, C[O] + CS(=O)(=O)c1cc(C=O)oc1[C]=O | 4.410
C-C: CO[C]=O + CS(=O)(=O)c1[c]oc(C=O)c1 | 4.878
C-C: COC(=O)c1o[c]cc1S(C)(=O)=O + formyl radical, [CH]=O | 4.542
C-S: COC(=O)c1[c]cc(C=O)o1 + C[S](=O)=O | 3.711
C-S: COC(=O)c1oc(C=O)cc1[S](=O)=O + methyl radical, [CH3] | 3.226
C-H: [CH2]OC(=O)c1oc(C=O)cc1S(C)(=O)=O + hydrogen atom, [H] | 4.338
C-H: COC(=O)c1oc([C]=O)cc1S(C)(=O)=O + hydrogen atom, [H] | 3.985
C-H: COC(=O)c1oc(C=O)[c]c1S(C)(=O)=O + hydrogen atom, [H] | 5.344
C-H: [CH2]S(=O)(=O)c1cc(C=O)oc1C(=O)OC + hydrogen atom, [H] | 4.526

COC(=O)c1oc(C=O)cc1SC

C-O: methyl radical, [CH3] + CSc1cc(C=O)oc1C([O])=O | 3.792
C-O: methoxy radical, C[O] + CSc1cc(C=O)oc1[C]=O | 4.343
C-C: CO[C]=O + CSc1[c]oc(C=O)c1 | 4.957
C-C: COC(=O)c1o[c]cc1SC + formyl radical, [CH]=O | 4.565
C-S: COC(=O)c1[c]cc(C=O)o1 + C[S] | 4.082
C-S: COC(=O)c1oc(C=O)cc1[S] + methyl radical, [CH3] | 3.086
C-H: [CH2]OC(=O)c1oc(C=O)cc1SC + hydrogen atom, [H] | 4.387
C-H: COC(=O)c1oc([C]=O)cc1SC + hydrogen atom, [H] | 3.995
C-H: COC(=O)c1oc(C=O)[c]c1SC + hydrogen atom, [H] | 5.255
C-H: [CH2]Sc1cc(C=O)oc1C(=O)OC + hydrogen atom, [H] | 4.133

COC(=O)c1oc(CO)cc1C(=O)O

C-O: methyl radical, [CH3] + [O]C(=O)c1oc(CO)cc1C(=O)O | 4.033
C-O: methoxy radical, C[O] + O=[C]c1oc(CO)cc1C(=O)O | 4.465
C-C: CO[C]=O + O=C(O)c1[c]oc(CO)c1 | 4.947
C-C: COC(=O)c1o[c]cc1C(=O)O + [CH2]O | 4.701
C-O: [CH2]c1cc(C(=O)O)c(C(=O)OC)o1 + hydroxyl radical, [OH] | 3.349
C-C: COC(=O)c1[c]cc(CO)o1 + O=[C]O | 4.933
C-O: COC(=O)c1oc(CO)cc1[C]=O + hydroxyl radical, [OH] | 4.861
C-H: [CH2]OC(=O)c1oc(CO)cc1C(=O)O + hydrogen atom, [H] | 4.343
C-H: COC(=O)c1oc([CH]O)cc1C(=O)O + hydrogen atom, [H] | 3.435
O-H: COC(=O)c1oc(C[O])cc1C(=O)O + hydrogen atom, [H] | 4.617
C-H: COC(=O)c1oc(CO)[c]c1C(=O)O + hydrogen atom, [H] | 5.315
O-H: COC(=O)c1oc(CO)cc1C([O])=O + hydrogen atom, [H] | 4.937

COC(=O)c1oc(N)cc1O

C-O: methoxy radical, C[O] + Nc1cc(O)c([C]=O)o1 | 4.348
C-C: CO[C]=O + Nc1cc(O)[c]o1 | 5.044
C-N: COC(=O)c1o[c]cc1O + amino radical, [NH2] | 4.928
C-O: COC(=O)c1[c]cc(N)o1 + hydroxyl radical, [OH] | 5.307
C-H: [CH2]OC(=O)c1oc(N)cc1O + hydrogen atom, [H] | 4.295
N-H: COC(=O)c1oc([NH])cc1O + hydrogen atom, [H] | 3.506
C-H: COC(=O)c1oc(N)[c]c1O + hydrogen atom, [H] | 5.297
O-H: COC(=O)c1oc(N)cc1[O] + hydrogen atom, [H] | 3.813

COC(=O)c1oc(OC)cc1C(C)(C)C

C-O: methyl radical, [CH3] + COc1cc(C(C)(C)C)c(C([O])=O)o1 | 3.661
C-O: methoxy radical, C[O] + COc1cc(C(C)(C)C)c([C]=O)o1 | 4.231
C-C: CO[C]=O + COc1cc(C(C)(C)C)[c]o1 | 4.965
C-O: COC(=O)c1o[c]cc1C(C)(C)C + methoxy radical, C[O] | 4.763
C-O: COC(=O)c1oc([O])cc1C(C)(C)C + methyl radical, [CH3] | 2.028
C-C: COC(=O)c1[c]cc(OC)o1 + tert-butyl radical, C[C](C)C | 4.636
C-C: COC(=O)c1oc(OC)cc1[C](C)C + methyl radical, [CH3] | 3.330
C-H: [CH2]OC(=O)c1oc(OC)cc1C(C)(C)C + hydrogen atom, [H] | 4.287
C-H: [CH2]Oc1cc(C(C)(C)C)c(C(=O)OC)o1 + hydrogen atom, [H] | 4.295
C-H: COC(=O)c1oc(OC)[c]c1C(C)(C)C + hydrogen atom, [H] | 5.207
C-H: [CH2]C(C)(C)c1cc(OC)oc1C(=O)OC + hydrogen atom, [H] | 4.438

COC(=O)c1oc(SC)cc1C(N)=O

C-O: methyl radical, [CH3] + CSc1cc(C(N)=O)c(C([O])=O)o1 | 3.940
C-O: methoxy radical, C[O] + CSc1cc(C(N)=O)c([C]=O)o1 | 4.373
C-C: CO[C]=O + CSc1cc(C(N)=O)[c]o1 | 4.987
C-S: COC(=O)c1o[c]cc1C(N)=O + C[S] | 4.085
C-S: COC(=O)c1oc([S])cc1C(N)=O + methyl radical, [CH3] | 2.738
C-C: COC(=O)c1[c]cc(SC)o1 + N[C]=O | 4.808
C-N: COC(=O)c1oc(SC)cc1[C]=O + amino radical, [NH2] | 4.532
C-H: [CH2]OC(=O)c1oc(SC)cc1C(N)=O + hydrogen atom, [H] | 4.318
C-H: [CH2]Sc1cc(C(N)=O)c(C(=O)OC)o1 + hydrogen atom, [H] | 4.158
C-H: COC(=O)c1oc(SC)[c]c1C(N)=O + hydrogen atom, [H] | 5.308
N-H: COC(=O)c1oc(SC)cc1C([NH])=O + hydrogen atom, [H] | 5.036

COc1cc(C#N)c(C(C)(C)C)o1

C-O: methyl radical, [CH3] + CC(C)(C)c1oc([O])cc1C#N | 2.057
C-O: methoxy radical, C[O] + CC(C)(C)c1o[c]cc1C#N | 4.770
C-C: COc1c[c]c(C(C)(C)C)o1 + [C]#N | 6.112
C-C: COc1cc(C#N)[c]o1 + tert-butyl radical, C[C](C)C | 4.880
C-C: COc1cc(C#N)c([C](C)C)o1 + methyl radical, [CH3] | 3.051
C-H: [CH2]Oc1cc(C#N)c(C(C)(C)C)o1 + hydrogen atom, [H] | 4.317
C-H: COc1[c]c(C#N)c(C(C)(C)C)o1 + hydrogen atom, [H] | 5.303
C-H: [CH2]C(C)(C)c1oc(OC)cc1C#N + hydrogen atom, [H] | 4.453

COc1cc(C(=O)O)oc1C(C)=O

C-O: methyl radical, [CH3] + CC(=O)c1oc(C(=O)O)cc1[O] | 2.708
C-O: methoxy radical, C[O] + CC(=O)c1[c]cc(C(=O)O)o1 | 4.573
C-C: COc1c[c]oc1C(C)=O + O=[C]O | 4.813
C-O: COc1cc([C]=O)oc1C(C)=O + hydroxyl radical, [OH] | 4.737
C-C: COc1[c]oc(C(=O)O)c1 + acetyl radical, C[C]=O | 4.583
C-C: COc1cc(C(=O)O)oc1[C]=O + methyl radical, [CH3] | 3.739
C-H: [CH2]Oc1cc(C(=O)O)oc1C(C)=O + hydrogen atom, [H] | 4.283
C-H: COc1[c]c(C(=O)O)oc1C(C)=O + hydrogen atom, [H] | 5.248
O-H: COc1cc(C([O])=O)oc1C(C)=O + hydrogen atom, [H] | 4.826
C-H: [CH2]C(=O)c1oc(C(=O)O)cc1OC + hydrogen atom, [H] | 4.176